Tautomers (computed, gas phase, 298.15 K, from a machine-learned potential, ±2 kJ/mol):

tautomer A: tautomer B, ΔH (A to B) (kJ/mol), ΔG (A to B) (kJ/mol)
FC(F)(F)c1nnc[nH]1: FC(F)(F)c1nc[nH]n1, -26, -25
FC(F)(F)c1nnc[nH]1: FC(F)(F)c1ncn[nH]1, -25, -24
FC(F)(F)c1nnn[nH]1: FC(F)(F)c1nn[nH]n1, -10, -9
FC(F)(F)c1nsc(CCCc2ccccc2)n1: FC(F)(F)C1=NSC(=CCCc2ccccc2)N1, 79, 78
FC(F)(F)c1nsc(CCCc2ccccc2)n1: FC(F)(F)C1=NC(=CCCc2ccccc2)SN1, 110, 108
FC(F)(F)n1ccnc1NCC1CCC1: FC(F)(F)n1cc[nH]c1=NCC1CCC1, 42, 38